# Reaction enthalpies from bond strengths (computed, isolated molecules, 298.15 K, bond dissociation enthalpies in kJ/mol, machine-learned potential, ±1.8 kJ/mol)

BCC(C)(C)C + OO → CO + BCC(C)(C)O: ΔH -213 kJ/mol
  broken: C-C in BCC(C)(C)C 364, O-O in OO 210
  formed: C-O in CO 384, C-O in BCC(C)(C)O 403

BCC(F)(F)F + CCl → C + BC(Cl)C(F)(F)F: ΔH 1 kJ/mol
  broken: H-C in BCC(F)(F)F 407, C-Cl in CCl 350
  formed: H-C in C 438, C-Cl in BC(Cl)C(F)(F)F 318

BCC(N)=O + C → BCC(C)=O + N: ΔH 46 kJ/mol
  broken: C-N in BCC(N)=O 409, C-H in C 438
  formed: C-C in BCC(C)=O 352, N-H in N 449

BCC1CC1 + Br → BrBCC1CC1 + [H][H]: ΔH -84 kJ/mol
  broken: B-H in BCC1CC1 437, Br-H in Br 365
  formed: B-Br in BrBCC1CC1 451, H-H in [H][H] 435